Effects of one substituent, computed (isolated molecules, 298.15 K, machine-learned potential, ±0.5 kcal/mol):

Bond dissociation enthalpy:

| substituent | molecule | product | bond dissociation enthalpy (kcal/mol) |
| --- | --- | --- | --- |
| vinyl | C=CCC(C)C=O | [CH2]C=C + C[CH]C=O | 64.1 |
| 4-cyanophenyl | CC(C=O)Cc1ccc(C#N)cc1 | C[CH]C=O + [CH2]c1ccc(C#N)cc1 | 66.2 |
| methylthio | CSCC(C)C=O | [CH2]SC + C[CH]C=O | 70.6 |
| acetyl | CC(=O)CC(C)C=O | [CH2]C(C)=O + C[CH]C=O | 74.6 |
| silyl | CC(C=O)C[SiH3] | C[CH]C=O + [CH2][SiH3] | 75.5 |
| carbamoyl | CC(C=O)CC(N)=O | C[CH]C=O + [CH2]C(N)=O | 77.0 |
| hydroxy | CC(C=O)CO | C[CH]C=O + [CH2]O | 77.3 |
| bromo | CC(C=O)CBr | C[CH]C=O + [CH2]Br | 78.5 |
| carboxymethyl | CC(C=O)CCC(=O)O | C[CH]C=O + [CH2]CC(=O)O | 78.5 |
| H | CC(C)C=O | [CH3] + C[CH]C=O | 79.1 |
| nitro | CC(C=O)C[N+](=O)[O-] | C[CH]C=O + [CH2][N+](=O)[O-] | 79.3 |
| 2-oxopropyl | CC(=O)CCC(C)C=O | [CH2]CC(C)=O + C[CH]C=O | 79.5 |
| hydroxymethyl | CC(C=O)CCO | C[CH]C=O + [CH2]CO | 79.5 |
| methoxymethyl | COCCC(C)C=O | [CH2]COC + C[CH]C=O | 79.8 |
| fluoromethyl | CC(C=O)CCF | C[CH]C=O + [CH2]CF | 79.9 |
| fluoro | CC(C=O)CF | C[CH]C=O + [CH2]F | 80.4 |
| cyanomethyl | CC(C=O)CCC#N | C[CH]C=O + [CH2]CC#N | 80.7 |

| substituent | molecule | product | bond dissociation enthalpy (kcal/mol) |
| --- | --- | --- | --- |
| tert-butyl | CN(C)c1cccc(C(=O)CC(C)(C)C)c1 | CN(C)c1cc[c]c(C(=O)CC(C)(C)C)c1 + [H] | 112.4 |
| methylthio | CSCC(=O)c1cccc(N(C)C)c1 | CSCC(=O)c1[c]ccc(N(C)C)c1 + [H] | 112.5 |
| fluoro | CN(C)c1cccc(C(=O)CF)c1 | CN(C)c1cc[c]c(C(=O)CF)c1 + [H] | 112.6 |
| methoxy | COCC(=O)c1cccc(N(C)C)c1 | COCC(=O)c1[c]ccc(N(C)C)c1 + [H] | 112.6 |
| phenyl | CN(C)c1cccc(C(=O)Cc2ccccc2)c1 | CN(C)c1cc[c]c(C(=O)Cc2ccccc2)c1 + [H] | 112.6 |
| acetoxy | CC(=O)OCC(=O)c1cccc(N(C)C)c1 | CC(=O)OCC(=O)c1[c]ccc(N(C)C)c1 + [H] | 112.7 |
| cyclopropyl | CN(C)c1cccc(C(=O)CC2CC2)c1 | CN(C)c1cc[c]c(C(=O)CC2CC2)c1 + [H] | 112.8 |
| amino | CN(C)c1cccc(C(=O)CN)c1 | CN(C)c1cc[c]c(C(=O)CN)c1 + [H] | 112.8 |
| isopropyl | CC(C)CC(=O)c1cccc(N(C)C)c1 | CC(C)CC(=O)c1[c]ccc(N(C)C)c1 + [H] | 112.8 |
| vinyl | C=CCC(=O)c1cccc(N(C)C)c1 | C=CCC(=O)c1[c]ccc(N(C)C)c1 + [H] | 112.8 |
| methyl | CCC(=O)c1cccc(N(C)C)c1 | CCC(=O)c1[c]ccc(N(C)C)c1 + [H] | 112.8 |
| trifluoromethyl | CN(C)c1cccc(C(=O)CC(F)(F)F)c1 | CN(C)c1cc[c]c(C(=O)CC(F)(F)F)c1 + [H] | 112.8 |
| ethyl | CCCC(=O)c1cccc(N(C)C)c1 | CCCC(=O)c1[c]ccc(N(C)C)c1 + [H] | 112.9 |
| dimethylamino | CN(C)CC(=O)c1cccc(N(C)C)c1 | CN(C)CC(=O)c1[c]ccc(N(C)C)c1 + [H] | 112.9 |
| mercapto | CN(C)c1cccc(C(=O)CS)c1 | CN(C)c1cc[c]c(C(=O)CS)c1 + [H] | 112.9 |
| nitro | CN(C)c1cccc(C(=O)C[N+](=O)[O-])c1 | CN(C)c1cc[c]c(C(=O)C[N+](=O)[O-])c1 + [H] | 112.9 |
| cyano | CN(C)c1cccc(C(=O)CC#N)c1 | CN(C)c1cc[c]c(C(=O)CC#N)c1 + [H] | 112.9 |
| chloro | CN(C)c1cccc(C(=O)CCl)c1 | CN(C)c1cc[c]c(C(=O)CCl)c1 + [H] | 112.9 |
| aminomethyl | CN(C)c1cccc(C(=O)CCN)c1 | CN(C)c1cc[c]c(C(=O)CCN)c1 + [H] | 112.9 |
| H | CC(=O)c1cccc(N(C)C)c1 | CC(=O)c1[c]ccc(N(C)C)c1 + [H] | 113.0 |
| hydroxymethyl | CN(C)c1cccc(C(=O)CCO)c1 | CN(C)c1cc[c]c(C(=O)CCO)c1 + [H] | 113.0 |
| bromo | CN(C)c1cccc(C(=O)CBr)c1 | CN(C)c1cc[c]c(C(=O)CBr)c1 + [H] | 113.0 |
| hydroxy | CN(C)c1cccc(C(=O)CO)c1 | CN(C)c1cc[c]c(C(=O)CO)c1 + [H] | 113.2 |
| carbamoyl | CN(C)c1cccc(C(=O)CC(N)=O)c1 | CN(C)c1cc[c]c(C(=O)CC(N)=O)c1 + [H] | 113.2 |
| carboxy | CN(C)c1cccc(C(=O)CC(=O)O)c1 | CN(C)c1cc[c]c(C(=O)CC(=O)O)c1 + [H] | 113.2 |
| methoxycarbonyl | COC(=O)CC(=O)c1cccc(N(C)C)c1 | COC(=O)CC(=O)c1[c]ccc(N(C)C)c1 + [H] | 113.2 |
| ethynyl | C#CCC(=O)c1cccc(N(C)C)c1 | C#CCC(=O)c1[c]ccc(N(C)C)c1 + [H] | 113.2 |
| formyl | CN(C)c1cccc(C(=O)CC=O)c1 | CN(C)c1cc[c]c(C(=O)CC=O)c1 + [H] | 113.3 |
| acetamido | CC(=O)NCC(=O)c1cccc(N(C)C)c1 | CC(=O)NCC(=O)c1[c]ccc(N(C)C)c1 + [H] | 113.4 |
| methylsulfonyl | CN(C)c1cccc(C(=O)CS(C)(=O)=O)c1 | CN(C)c1cc[c]c(C(=O)CS(C)(=O)=O)c1 + [H] | 113.4 |
| acetyl | CC(=O)CC(=O)c1cccc(N(C)C)c1 | CC(=O)CC(=O)c1[c]ccc(N(C)C)c1 + [H] | 113.8 |

Deprotonation enthalpy:

| substituent | molecule | product | deprotonation enthalpy (kcal/mol) |
| --- | --- | --- | --- |
| acetoxy | CC(=O)OCC(C)C(=O)N=[N+]=[N-] | CC(=O)OC[C-](C)C(=O)N=[N+]=[N-] | 348.5 |
| phenyl | CC(Cc1ccccc1)C(=O)N=[N+]=[N-] | C[C-](Cc1ccccc1)C(=O)N=[N+]=[N-] | 352.7 |
| ethynyl | C#CCC(C)C(=O)N=[N+]=[N-] | C#CC[C-](C)C(=O)N=[N+]=[N-] | 353.2 |
| tert-butyl | CC(CC(C)(C)C)C(=O)N=[N+]=[N-] | C[C-](CC(C)(C)C)C(=O)N=[N+]=[N-] | 354.3 |
| vinyl | C=CCC(C)C(=O)N=[N+]=[N-] | C=CC[C-](C)C(=O)N=[N+]=[N-] | 354.4 |
| isopropyl | CC(C)CC(C)C(=O)N=[N+]=[N-] | C[C-](CC(C)C)C(=O)N=[N+]=[N-] | 355.4 |
| H | CC(C)C(=O)N=[N+]=[N-] | C[C-](C)C(=O)N=[N+]=[N-] | 357.9 |